Computed geometry and vibrations (gas phase, Å, at the energy minimum)

CCOc1c(Cl)cc(SC)nc1Sc1nnc[nH]1, C10H11ClN4OS2:

29
CCOc1c(Cl)cc(SC)nc1Sc1nnc[nH]1 C10H11ClN4OS2
H -0.5421 2.0248 -3.0764
H -1.7858 3.2080 -3.5140
H -2.2671 1.7147 -2.6913
C 1.7107 -0.9738 2.7039
Cl 0.1243 1.9278 3.7326
C -0.5723 2.4935 1.1921
C -1.4877 2.4685 -2.7745
N -0.6901 -0.9231 -2.6496
N -0.7019 0.8427 -0.5511
S -1.3042 3.3729 -1.2367
H 2.1116 -0.0623 3.1507
O 0.2885 -0.8110 2.5163
N 0.1114 -2.9602 -2.4353
H -0.8598 -1.0114 -4.7932
C -0.8161 2.1038 -0.1237
N -0.1236 -2.7199 -3.7775
H -0.6905 3.5206 1.5031
C -0.5890 -1.5037 -3.8765
C -0.2325 -1.8705 -1.7950
H 1.4782 -3.0557 3.1435
C -0.3159 -0.0835 0.3326
H -0.9446 0.0074 -2.3469
H 2.9707 -2.3361 3.7611
S -0.1618 -1.8003 -0.0522
H 2.1737 -1.1259 1.7266
H 1.4295 -2.0010 4.5630
C -0.1811 1.5194 2.0936
C -0.0397 0.2004 1.6746
C 1.9074 -2.1665 3.6001

Harmonic vibrations (cm^-1): 23, 37, 39, 51, 60, 95, 112, 132, 165, 170, 173, 217, 230, 235, 248, 265, 268, 298, 312, 394, 428, 465, 488, 504, 554, 604, 630, 638, 697, 726, 744, 754, 786, 824, 827, 832, 859, 874, 928, 960, 986, 987, 1002, 1029, 1063, 1103, 1119, 1144, 1184, 1196, 1212, 1249, 1287, 1309, 1330, 1344, 1353, 1400, 1424, 1430, 1459, 1475, 1489, 1492, 1504, 1508, 1521, 1525, 1574, 1596, 3034, 3046, 3054, 3081, 3136, 3142, 3143, 3149, 3214, 3275, 3539
Zero-point energy: 131.2 kcal/mol
Entropy at 298.15 K (vibrations below 60 cm^-1 counted as 60): 583.0 J/(mol K)
Rotational constants (GHz): 0.384, 0.254, 0.156

CCOc1c(Cl)ncc2nnn(C(F)F)c12, C8H7ClF2N4O:

23
CCOc1c(Cl)ncc2nnn(C(F)F)c12 C8H7ClF2N4O
N 1.8281 -0.4332 2.6174
C 0.3964 -1.7104 -1.4286
H -0.1283 1.7356 -1.0575
H 3.0789 -3.1075 -0.1924
O -1.1293 -0.0134 -0.5945
F -1.3645 0.4393 2.4392
C -0.9662 1.1477 -1.4360
N 2.4972 -1.3340 2.0071
H -3.0807 1.3141 -1.7345
H -2.1795 2.8129 -1.9957
C -2.2548 1.9228 -1.3732
N 1.4675 -2.5078 -1.3313
H -0.7414 0.8210 -2.4514
C 2.2205 -2.4533 -0.2463
H 0.2405 1.2379 3.3248
H -2.4636 2.2272 -0.3501
F -0.1777 1.9976 1.5208
C -0.1223 0.9348 2.3472
C 0.7807 -0.7464 0.6631
N 0.7703 -0.0432 1.8298
C -0.0220 -0.7799 -0.4812
C 1.8950 -1.5737 0.7872
Cl -0.5447 -1.8882 -2.8641

Harmonic vibrations (cm^-1): 42, 50, 71, 97, 109, 126, 137, 211, 229, 240, 272, 284, 339, 371, 390, 418, 493, 519, 568, 598, 622, 656, 683, 718, 758, 797, 823, 861, 892, 936, 943, 1057, 1078, 1123, 1143, 1144, 1170, 1184, 1191, 1207, 1262, 1310, 1339, 1383, 1389, 1399, 1415, 1427, 1440, 1452, 1492, 1501, 1510, 1528, 1623, 1652, 3044, 3054, 3093, 3136, 3144, 3158, 3205
Zero-point energy: 99.4 kcal/mol
Entropy at 298.15 K (vibrations below 60 cm^-1 counted as 60): 499.3 J/(mol K)
Rotational constants (GHz): 0.614, 0.474, 0.289

CCOc1c(N(C)C)c(S(N)(=O)=O)nc2c(C)c(SC)nnc12, C13H19N5O3S2:

42
CCOc1c(N(C)C)c(S(N)(=O)=O)nc2c(C)c(SC)nnc12 C13H19N5O3S2
N -0.4553 0.0504 1.8648
H 1.3120 0.4605 -3.1469
H 2.6218 -0.8132 3.6258
C -1.6457 0.1689 -0.2588
N -2.9393 0.1526 -0.8255
C 0.7687 0.2775 -0.2399
N 3.0642 0.4503 -0.2578
N 1.9318 0.4263 -0.9093
H 1.0908 -1.7975 -2.1137
C 1.9348 0.1762 1.8672
C 0.6080 -1.5796 -3.0643
C 5.7440 0.5835 0.4847
S 4.6374 0.3535 1.8839
C 2.0177 0.0535 3.3525
C 0.3870 -0.0966 -3.2392
C -0.4648 0.2668 -0.9773
O -3.8076 1.1325 1.8992
H -0.0796 0.1149 -4.1979
H -2.1114 -1.0001 3.8180
H 5.6575 -0.2425 -0.2130
N -2.6670 -0.1799 3.6202
H 6.7425 0.6103 0.9145
C -3.2141 -0.9751 -1.6998
H -2.2156 0.6664 3.9375
H 2.5078 0.9317 3.7757
H -2.8983 -1.8932 -1.2079
O -0.5852 0.4169 -2.2991
H -4.4404 1.3615 -1.5863
H -2.7213 -0.8967 -2.6754
H -2.8390 1.7184 -2.2728
C 0.7158 0.1610 1.1728
H 1.2606 -1.9388 -3.8592
H 1.0270 -0.0480 3.7821
S -3.0992 -0.0942 2.0519
H -0.3348 -2.1221 -3.1188
C -3.3769 1.4321 -1.3621
H 5.5290 1.5171 -0.0241
C 3.0769 0.3234 1.0869
H -4.2909 -1.0308 -1.8543
O -3.6574 -1.3619 1.7203
C -1.5471 0.0634 1.1493
H -3.2446 2.2008 -0.6039

Harmonic vibrations (cm^-1): 31, 38, 47, 49, 72, 75, 84, 107, 118, 123, 125, 138, 172, 186, 195, 201, 204, 216, 226, 231, 253, 259, 263, 285, 290, 309, 320, 365, 368, 386, 422, 451, 464, 488, 496, 517, 538, 559, 584, 603, 643, 659, 675, 676, 708, 743, 768, 801, 812, 831, 881, 889, 921, 951, 983, 991, 992, 1053, 1055, 1074, 1081, 1091, 1107, 1118, 1119, 1138, 1183, 1189, 1200, 1213, 1255, 1263, 1273, 1324, 1331, 1362, 1373, 1394, 1407, 1418, 1418, 1421, 1442, 1449, 1466, 1468, 1478, 1480, 1486, 1490, 1494, 1495, 1500, 1504, 1509, 1518, 1528, 1572, 1587, 1603, 1606, 2992, 2996, 3036, 3047, 3065, 3083, 3088, 3094, 3095, 3126, 3126, 3132, 3133, 3162, 3165, 3168, 3173, 3533, 3642
Zero-point energy: 206.1 kcal/mol
Entropy at 298.15 K (vibrations below 60 cm^-1 counted as 60): 693.8 J/(mol K)
Rotational constants (GHz): 0.347, 0.159, 0.117